## Enthalpies of homolysis, computed (isolated molecules, 298.15 K, machine-learned potential, ±2 kJ/mol)

### COc1nc(SC)co1

bond: radicals formed, enthalpy of homolysis (kJ/mol)
C-H: COc1nc(SC)[c]o1 + hydrogen atom ([H]), 508.0
C-O: methoxy radical (C[O]) + CSc1co[c]n1, 471.2
C-H: [CH2]Oc1nc(SC)co1 + hydrogen atom ([H]), 418.7
C-H: [CH2]Sc1coc(OC)n1 + hydrogen atom ([H]), 399.0
C-S: COc1n[c]co1 + C[S], 388.0
C-S: COc1nc([S])co1 + methyl radical ([CH3]), 270.6
C-O: methyl radical ([CH3]) + CSc1coc([O])n1, 215.7

### CSc1coc(Br)n1

C-H: CSc1[c]oc(Br)n1 + hydrogen atom ([H]), 509.6
C-H: [CH2]Sc1coc(Br)n1 + hydrogen atom ([H]), 397.0
C-S: C[S] + Brc1n[c]co1, 385.4
C-Br: CSc1co[c]n1 + bromine atom ([Br]), 346.3
C-S: methyl radical ([CH3]) + [S]c1coc(Br)n1, 276.9

### CSc1coc(C=O)n1

C-H: CSc1[c]oc(C=O)n1 + hydrogen atom ([H]), 509.5
C-C: CSc1co[c]n1 + formyl radical ([CH]=O), 423.7
C-H: [CH2]Sc1coc(C=O)n1 + hydrogen atom ([H]), 398.5
C-H: CSc1coc([C]=O)n1 + hydrogen atom ([H]), 389.4
C-S: C[S] + O=Cc1n[c]co1, 385.3
C-S: methyl radical ([CH3]) + O=Cc1nc([S])co1, 282.1

### CSc1coc(CO)n1

C-H: CSc1[c]oc(CO)n1 + hydrogen atom ([H]), 512.8
C-C: CSc1co[c]n1 + [CH2]O, 451.4
O-H: CSc1coc(C[O])n1 + hydrogen atom ([H]), 450.7
C-H: [CH2]Sc1coc(CO)n1 + hydrogen atom ([H]), 399.7
C-S: C[S] + OCc1n[c]co1, 388.4
C-H: CSc1coc([CH]O)n1 + hydrogen atom ([H]), 341.3
C-O: [CH2]c1nc(SC)co1 + hydroxyl radical ([OH]), 336.5
C-S: methyl radical ([CH3]) + OCc1nc([S])co1, 277.6

### CSc1coc(F)n1

C-F: CSc1co[c]n1 + fluorine atom ([F]), 547.0
C-H: CSc1[c]oc(F)n1 + hydrogen atom ([H]), 515.4
C-H: [CH2]Sc1coc(F)n1 + hydrogen atom ([H]), 400.7
C-S: C[S] + Fc1n[c]co1, 389.7
C-S: methyl radical ([CH3]) + Fc1nc([S])co1, 279.2

### CSc1coc(S)n1

C-H: CSc1[c]oc(S)n1 + hydrogen atom ([H]), 513.6
C-H: [CH2]Sc1coc(S)n1 + hydrogen atom ([H]), 399.5
C-S: CSc1co[c]n1 + sulfanyl radical ([SH]), 390.4
C-S: C[S] + Sc1n[c]co1, 387.8
S-H: CSc1coc([S])n1 + hydrogen atom ([H]), 325.5
C-S: methyl radical ([CH3]) + [S]c1coc(S)n1, 276.1

### CSc1coc(SC)n1

C-H: CSc1[c]oc(SC)n1 + hydrogen atom ([H]), 503.4
C-H: [CH2]Sc1nc(SC)co1 + hydrogen atom ([H]), 402.1
C-H: [CH2]Sc1coc(SC)n1 + hydrogen atom ([H]), 399.2
C-S: CSc1co[c]n1 + C[S], 391.9
C-S: C[S] + CSc1n[c]co1, 387.4
C-S: CSc1coc([S])n1 + methyl radical ([CH3]), 277.8
C-S: methyl radical ([CH3]) + CSc1nc([S])co1, 273.4